**Acidities (calculated, isolated molecules, 298.15 K, ±0.5 kcal/mol)**

O=[N+]([O-])c1ccc(C=C=CCO)cc1:

ion formed: atom | deprotonation enthalpy (kcal/mol)
O=[N+]([O-])c1ccc(C=C=CC[O-])cc1: O | 357.2

OB(O)C=C=CBr:

[O-]B(O)C=C=CBr: O | 348.9

OB(O)C=C=CC1CC1:

[O-]B(O)C=C=CC1CC1: O | 355.1

OC=C=Cc1ccc(Cl)cc1:

[O-]C=C=Cc1ccc(Cl)cc1: O | 343.8